Bonds broken and formed (calculated, isolated molecules, 298.15 K, bond dissociation enthalpies in kcal/mol, ±0.5 kcal/mol)

C#CCC=NCC(C)=O + OO -> C#CCC=NCO + CC(=O)O
Broken: C-C in C#CCC=NCC(C)=O 71.2, O-O in OO 50.1
Formed: C-O in C#CCC=NCO 85.2, C-O in CC(=O)O 109.3
ΔH = 121.3 - 194.5 = -73.2 kcal/mol

C#CCC=NCCN + S -> NCCN=CCS + C#C
Broken: C-C in C#CCC=NCCN 113.1, S-H in S 90.9
Formed: C-S in NCCN=CCS 63.6, C-H in C#C 133.2
ΔH = 204.0 - 196.8 = 7.2 kcal/mol

C#CCC=NCCl + N -> C#CCC=NC(N)Cl + [H][H]
Broken: C-H in C#CCC=NCCl 85.3, N-H in N 107.2
Formed: C-N in C#CCC=NC(N)Cl 79.0, H-H in [H][H] 104.1
ΔH = 192.5 - 183.1 = 9.4 kcal/mol